Electron affinities of radicals (computed, gas phase, 298.15 K, machine-learned potential, ±1.8 kJ/mol):

radical: anion | electron affinity (kJ/mol)
[O]B(O)OCF: [O-]B(O)OCF | 349
[CH2]C(=O)COCF: [CH2-]C(=O)COCF | 213
CC(=O)[CH]OCF: CC(=O)[CH-]OCF | 176